Calculated reaction enthalpies from bond strengths (gas phase, 298.15 K, bond dissociation enthalpies in kcal/mol, ±0.5 kcal/mol)

CCC1CCC(=O)CC1 + hydrogen bromide (Br) -> CC(Br)C1CCC(=O)CC1 + hydrogen ([H][H]): ΔH 11.1 kcal/mol
  broken: C-H in CCC1CCC(=O)CC1 98.7, Br-H in hydrogen bromide (Br) 87.2
  formed: C-Br in CC(Br)C1CCC(=O)CC1 70.7, H-H in hydrogen ([H][H]) 104.1